Conformers, calculated (gas phase, atoms numbered as in the SMILES, hydrogens last, ±0.4 kJ/mol)

**O=C/C=C/C=C\C=C/B(O)O**

conformer: shape | ΔE (kJ/mol)
1: O1-C2-C3-C4 180°; C3-C4-C5-C6 179°; C5-C6-C7-C8 -180°; C7-C8-B9-O10 178°; C8-B9-O10-H19 0° | 0.0
2: O1-C2-C3-C4 180°; C3-C4-C5-C6 179°; C5-C6-C7-C8 -174°; C7-C8-B9-O10 39°; C8-B9-O10-H19 5° | 5.3
3: O1-C2-C3-C4 180°; C3-C4-C5-C6 180°; C5-C6-C7-C8 -179°; C7-C8-B9-O10 -2°; C8-B9-O10-H19 180° | 10.5
4: O1-C2-C3-C4 -179°; C3-C4-C5-C6 38°; C5-C6-C7-C8 -173°; C7-C8-B9-O10 -178°; C8-B9-O10-H19 180° | 24.3

**O=C/C=C/C=C\C=C\B(O)O**

1: O1-C2-C3-C4 180°; C3-C4-C5-C6 -180°; C5-C6-C7-C8 -180°; C7-C8-B9-O10 179°; C8-B9-O10-H19 0° | 0.0
2: O1-C2-C3-C4 180°; C3-C4-C5-C6 -180°; C5-C6-C7-C8 180°; C7-C8-B9-O10 178°; C8-B9-O10-H19 -180° | 4.0
3: O1-C2-C3-C4 0°; C3-C4-C5-C6 180°; C5-C6-C7-C8 -180°; C7-C8-B9-O10 1°; C8-B9-O10-H19 -180° | 8.1

**O=C/C=C/C=C/C=C/CCO**

1: O1-C2-C3-C4 180°; C3-C4-C5-C6 180°; C5-C6-C7-C8 -180°; C7-C8-C9-C10 116°; C8-C9-C10-O11 177° | 0.0
2: O1-C2-C3-C4 -180°; C3-C4-C5-C6 -180°; C5-C6-C7-C8 -180°; C7-C8-C9-C10 115°; C8-C9-C10-O11 175° | 0.7
3: O1-C2-C3-C4 -180°; C3-C4-C5-C6 180°; C5-C6-C7-C8 180°; C7-C8-C9-C10 112°; C8-C9-C10-O11 62° | 0.8
4: O1-C2-C3-C4 180°; C3-C4-C5-C6 180°; C5-C6-C7-C8 -180°; C7-C8-C9-C10 -116°; C8-C9-C10-O11 66° | 1.1
5: O1-C2-C3-C4 180°; C3-C4-C5-C6 -180°; C5-C6-C7-C8 -180°; C7-C8-C9-C10 0°; C8-C9-C10-O11 180° | 2.4

**O=C/C=C/C=C/C=C\CCO**

1: O1-C2-C3-C4 179°; C3-C4-C5-C6 179°; C5-C6-C7-C8 178°; C7-C8-C9-C10 96°; C8-C9-C10-O11 -65° | 0.0
2: O1-C2-C3-C4 -180°; C3-C4-C5-C6 179°; C5-C6-C7-C8 180°; C7-C8-C9-C10 110°; C8-C9-C10-O11 173° | 7.6
3: O1-C2-C3-C4 -180°; C3-C4-C5-C6 -180°; C5-C6-C7-C8 -179°; C7-C8-C9-C10 127°; C8-C9-C10-O11 60° | 7.6
4: O1-C2-C3-C4 0°; C3-C4-C5-C6 -179°; C5-C6-C7-C8 -178°; C7-C8-C9-C10 -98°; C8-C9-C10-O11 65° | 8.0
5: O1-C2-C3-C4 -1°; C3-C4-C5-C6 179°; C5-C6-C7-C8 179°; C7-C8-C9-C10 98°; C8-C9-C10-O11 60° | 14.2